## Bond dissociation enthalpy by substituent, computed (isolated molecules, 298.15 K, machine-learned potential, ±0.6 kcal/mol)

substituent: molecule, product, bond dissociation enthalpy (kcal/mol)
- carbamoyl: NC(=O)c1c[nH]c2cc([N+](=O)[O-])ccc12, NC(=O)c1c[nH]c2cc([N+](=O)[O-])c[c]c12 + [H], 112.0
- vinyl: C=Cc1c[nH]c2cc([N+](=O)[O-])ccc12, C=Cc1c[nH]c2cc([N+](=O)[O-])c[c]c12 + [H], 112.3
- tert-butyl: CC(C)(C)c1c[nH]c2cc([N+](=O)[O-])ccc12, CC(C)(C)c1c[nH]c2cc([N+](=O)[O-])c[c]c12 + [H], 112.5
- dimethylamino: CN(C)c1c[nH]c2cc([N+](=O)[O-])ccc12, CN(C)c1c[nH]c2cc([N+](=O)[O-])c[c]c12 + [H], 113.1
- acetamido: CC(=O)Nc1c[nH]c2cc([N+](=O)[O-])ccc12, CC(=O)Nc1c[nH]c2cc([N+](=O)[O-])c[c]c12 + [H], 113.1
- phenyl: O=[N+]([O-])c1ccc2c(-c3ccccc3)c[nH]c2c1, O=[N+]([O-])c1c[c]c2c(-c3ccccc3)c[nH]c2c1 + [H], 113.4
- isopropyl: CC(C)c1c[nH]c2cc([N+](=O)[O-])ccc12, CC(C)c1c[nH]c2cc([N+](=O)[O-])c[c]c12 + [H], 113.4
- ethyl: CCc1c[nH]c2cc([N+](=O)[O-])ccc12, CCc1c[nH]c2cc([N+](=O)[O-])c[c]c12 + [H], 113.6
- methyl: Cc1c[nH]c2cc([N+](=O)[O-])ccc12, Cc1c[nH]c2cc([N+](=O)[O-])c[c]c12 + [H], 113.8
- H: O=[N+]([O-])c1ccc2cc[nH]c2c1, O=[N+]([O-])c1c[c]c2cc[nH]c2c1 + [H], 113.8
- hydroxymethyl: O=[N+]([O-])c1ccc2c(CO)c[nH]c2c1, O=[N+]([O-])c1c[c]c2c(CO)c[nH]c2c1 + [H], 114.4
- methylthio: CSc1c[nH]c2cc([N+](=O)[O-])ccc12, CSc1c[nH]c2cc([N+](=O)[O-])c[c]c12 + [H], 114.5
- acetoxy: CC(=O)Oc1c[nH]c2cc([N+](=O)[O-])ccc12, CC(=O)Oc1c[nH]c2cc([N+](=O)[O-])c[c]c12 + [H], 114.6
- methoxy: COc1c[nH]c2cc([N+](=O)[O-])ccc12, COc1c[nH]c2cc([N+](=O)[O-])c[c]c12 + [H], 114.7
- fluoro: O=[N+]([O-])c1ccc2c(F)c[nH]c2c1, O=[N+]([O-])c1c[c]c2c(F)c[nH]c2c1 + [H], 114.8
- trifluoromethyl: O=[N+]([O-])c1ccc2c(C(F)(F)F)c[nH]c2c1, O=[N+]([O-])c1c[c]c2c(C(F)(F)F)c[nH]c2c1 + [H], 114.9
- bromo: O=[N+]([O-])c1ccc2c(Br)c[nH]c2c1, O=[N+]([O-])c1c[c]c2c(Br)c[nH]c2c1 + [H], 114.9
- cyano: N#Cc1c[nH]c2cc([N+](=O)[O-])ccc12, N#Cc1c[nH]c2cc([N+](=O)[O-])c[c]c12 + [H], 115.2
- carboxy: O=C(O)c1c[nH]c2cc([N+](=O)[O-])ccc12, O=C(O)c1c[nH]c2cc([N+](=O)[O-])c[c]c12 + [H], 115.5
- nitro: O=[N+]([O-])c1ccc2c([N+](=O)[O-])c[nH]c2c1, O=[N+]([O-])c1c[c]c2c([N+](=O)[O-])c[nH]c2c1 + [H], 115.8

- aminomethyl: CC(=O)OCNS(=O)(=O)CCN, [CH2]OC(C)=O + [NH]S(=O)(=O)CCN, 90.6
- H: CC(=O)OCNS(C)(=O)=O, [CH2]OC(C)=O + CS([NH])(=O)=O, 91.2
- ethyl: CCCS(=O)(=O)NCOC(C)=O, CCCS([NH])(=O)=O + [CH2]OC(C)=O, 91.4
- isopropyl: CC(=O)OCNS(=O)(=O)CC(C)C, [CH2]OC(C)=O + CC(C)CS([NH])(=O)=O, 91.6
- cyclopropyl: CC(=O)OCNS(=O)(=O)CC1CC1, [CH2]OC(C)=O + [NH]S(=O)(=O)CC1CC1, 91.9
- benzyl: CC(=O)OCNS(=O)(=O)CCc1ccccc1, [CH2]OC(C)=O + [NH]S(=O)(=O)CCc1ccccc1, 92.0
- vinyl: C=CCS(=O)(=O)NCOC(C)=O, C=CCS([NH])(=O)=O + [CH2]OC(C)=O, 92.1
- tert-butyl: CC(=O)OCNS(=O)(=O)CC(C)(C)C, [CH2]OC(C)=O + CC(C)(C)CS([NH])(=O)=O, 92.5
- mercapto: CC(=O)OCNS(=O)(=O)CS, [CH2]OC(C)=O + [NH]S(=O)(=O)CS, 92.8
- chloro: CC(=O)OCNS(=O)(=O)CCl, [CH2]OC(C)=O + [NH]S(=O)(=O)CCl, 93.8
- acetyl: CC(=O)CS(=O)(=O)NCOC(C)=O, CC(=O)CS([NH])(=O)=O + [CH2]OC(C)=O, 94.5
- formyl: CC(=O)OCNS(=O)(=O)CC=O, [CH2]OC(C)=O + [NH]S(=O)(=O)CC=O, 94.7
- fluoro: CC(=O)OCNS(=O)(=O)CF, [CH2]OC(C)=O + [NH]S(=O)(=O)CF, 94.8
- carbamoyl: CC(=O)OCNS(=O)(=O)CC(N)=O, [CH2]OC(C)=O + [NH]S(=O)(=O)CC(N)=O, 95.3
- hydroxy: CC(=O)OCNS(=O)(=O)CO, [CH2]OC(C)=O + [NH]S(=O)(=O)CO, 95.5
- acetoxy: CC(=O)OCNS(=O)(=O)COC(C)=O, [CH2]OC(C)=O + CC(=O)OCS([NH])(=O)=O, 96.3
- cyano: CC(=O)OCNS(=O)(=O)CC#N, [CH2]OC(C)=O + N#CCS([NH])(=O)=O, 96.5
- carboxy: CC(=O)OCNS(=O)(=O)CC(=O)O, [CH2]OC(C)=O + [NH]S(=O)(=O)CC(=O)O, 96.6
- methylthio: CSCS(=O)(=O)NCOC(C)=O, CSCS([NH])(=O)=O + [CH2]OC(C)=O, 96.9
- methylsulfonyl: CC(=O)OCNS(=O)(=O)CS(C)(=O)=O, [CH2]OC(C)=O + CS(=O)(=O)CS([NH])(=O)=O, 98.1

- methylthio: CSc1cccc(NC(=O)CBr)c1, CSc1cccc([N]C(=O)CBr)c1 + [H], 97.1
- ethyl: CCc1cccc(NC(=O)CBr)c1, CCc1cccc([N]C(=O)CBr)c1 + [H], 97.2
- dimethylamino: CN(C)c1cccc(NC(=O)CBr)c1, CN(C)c1cccc([N]C(=O)CBr)c1 + [H], 97.2
- tert-butyl: CC(C)(C)c1cccc(NC(=O)CBr)c1, CC(C)(C)c1cccc([N]C(=O)CBr)c1 + [H], 97.3
- phenyl: O=C(CBr)Nc1cccc(-c2ccccc2)c1, O=C(CBr)[N]c1cccc(-c2ccccc2)c1 + [H], 97.4
- isopropyl: CC(C)c1cccc(NC(=O)CBr)c1, CC(C)c1cccc([N]C(=O)CBr)c1 + [H], 97.5
- hydroxy: O=C(CBr)Nc1cccc(O)c1, O=C(CBr)[N]c1cccc(O)c1 + [H], 97.8
- acetyl: CC(=O)c1cccc(NC(=O)CBr)c1, CC(=O)c1cccc([N]C(=O)CBr)c1 + [H], 98.0
- hydroxymethyl: O=C(CBr)Nc1cccc(CO)c1, O=C(CBr)[N]c1cccc(CO)c1 + [H], 98.0
- bromo: O=C(CBr)Nc1cccc(Br)c1, O=C(CBr)[N]c1cccc(Br)c1 + [H], 98.3
- methoxycarbonyl: COC(=O)c1cccc(NC(=O)CBr)c1, COC(=O)c1cccc([N]C(=O)CBr)c1 + [H], 98.5
- trifluoromethyl: O=C(CBr)Nc1cccc(C(F)(F)F)c1, O=C(CBr)[N]c1cccc(C(F)(F)F)c1 + [H], 98.8
- benzyl: O=C(CBr)Nc1cccc(Cc2ccccc2)c1, O=C(CBr)[N]c1cccc(Cc2ccccc2)c1 + [H], 99.3
- aminomethyl: NCc1cccc(NC(=O)CBr)c1, NCc1cccc([N]C(=O)CBr)c1 + [H], 99.3
- methylsulfonyl: CS(=O)(=O)c1cccc(NC(=O)CBr)c1, CS(=O)(=O)c1cccc([N]C(=O)CBr)c1 + [H], 99.3
- nitro: O=C(CBr)Nc1cccc([N+](=O)[O-])c1, O=C(CBr)[N]c1cccc([N+](=O)[O-])c1 + [H], 99.6
- vinyl: C=Cc1cccc(NC(=O)CBr)c1, C=Cc1cccc([N]C(=O)CBr)c1 + [H], 99.8
- mercapto: O=C(CBr)Nc1cccc(S)c1, O=C(CBr)[N]c1cccc(S)c1 + [H], 100.1
- ethynyl: C#Cc1cccc(NC(=O)CBr)c1, C#Cc1cccc([N]C(=O)CBr)c1 + [H], 100.4
- carboxy: O=C(CBr)Nc1cccc(C(=O)O)c1, O=C(CBr)[N]c1cccc(C(=O)O)c1 + [H], 101.0